Effects of one substituent (computed, isolated molecules, 298.15 K, machine-learned potential, ±0.02 eV)

**Bond dissociation enthalpy**

{"substituent": "dimethylamino", "molecule": "CN(C)C=[N+]=[N-]", "product": "CN(C)[C]=[N+]=[N-] + [H]", "bond_dissociation_enthalpy_ev": 3.435}
{"substituent": "cyclopropyl", "molecule": "[N-]=[N+]=CC1CC1", "product": "[N-]=[N+]=[C]C1CC1 + [H]", "bond_dissociation_enthalpy_ev": 4.027}
{"substituent": "4-fluorophenyl", "molecule": "[N-]=[N+]=Cc1ccc(F)cc1", "product": "[N-]=[N+]=[C]c1ccc(F)cc1 + [H]", "bond_dissociation_enthalpy_ev": 4.047}
{"substituent": "2-hydroxyethyl", "molecule": "[N-]=[N+]=CCCO", "product": "[N-]=[N+]=[C]CCO + [H]", "bond_dissociation_enthalpy_ev": 4.112}
{"substituent": "benzyl", "molecule": "[N-]=[N+]=CCc1ccccc1", "product": "[N-]=[N+]=[C]Cc1ccccc1 + [H]", "bond_dissociation_enthalpy_ev": 4.133}
{"substituent": "hydroxymethyl", "molecule": "[N-]=[N+]=CCO", "product": "[N-]=[N+]=[C]CO + [H]", "bond_dissociation_enthalpy_ev": 4.203}
{"substituent": "4-pyridyl", "molecule": "[N-]=[N+]=Cc1ccncc1", "product": "[N-]=[N+]=[C]c1ccncc1 + [H]", "bond_dissociation_enthalpy_ev": 4.212}
{"substituent": "carbamoyl", "molecule": "[N-]=[N+]=CC(N)=O", "product": "[N-]=[N+]=[C]C(N)=O + [H]", "bond_dissociation_enthalpy_ev": 4.450}

{"substituent": "benzyl", "molecule": "CC#CCCCCc1ccccc1", "product": "CC#C[CH]CCCc1ccccc1 + [H]", "bond_dissociation_enthalpy_ev": 3.819}
{"substituent": "2-oxopropyl", "molecule": "CC#CCCCCC(C)=O", "product": "CC#C[CH]CCCC(C)=O + [H]", "bond_dissociation_enthalpy_ev": 3.837}
{"substituent": "ethyl", "molecule": "CC#CCCCCC", "product": "CC#C[CH]CCCC + [H]", "bond_dissociation_enthalpy_ev": 3.842}
{"substituent": "4-cyanophenyl", "molecule": "CC#CCCCc1ccc(C#N)cc1", "product": "CC#C[CH]CCc1ccc(C#N)cc1 + [H]", "bond_dissociation_enthalpy_ev": 3.856}
{"substituent": "H", "molecule": "CC#CCCC", "product": "CC#C[CH]CC + [H]", "bond_dissociation_enthalpy_ev": 3.857}
{"substituent": "formyl", "molecule": "CC#CCCCC=O", "product": "CC#C[CH]CCC=O + [H]", "bond_dissociation_enthalpy_ev": 3.863}
{"substituent": "chloro", "molecule": "CC#CCCCCl", "product": "CC#C[CH]CCCl + [H]", "bond_dissociation_enthalpy_ev": 3.876}
{"substituent": "phenoxy", "molecule": "CC#CCCCOc1ccccc1", "product": "CC#C[CH]CCOc1ccccc1 + [H]", "bond_dissociation_enthalpy_ev": 3.883}

**Proton affinity**

{"substituent": "chloro", "molecule": "CNC(=O)CCl", "product": "CNC(=[OH+])CCl", "proton_affinity_ev": 8.948}
{"substituent": "methylsulfonyl", "molecule": "CNC(=O)CS(C)(=O)=O", "product": "CNC(=[OH+])CS(C)(=O)=O", "proton_affinity_ev": 9.116}
{"substituent": "formyl", "molecule": "CNC(=O)CC=O", "product": "CNC(=[OH+])CC=O", "proton_affinity_ev": 9.280}
{"substituent": "silyl", "molecule": "CNC(=O)C[SiH3]", "product": "CNC(=[OH+])C[SiH3]", "proton_affinity_ev": 9.334}
{"substituent": "phosphono", "molecule": "CNC(=O)CP(=O)(O)O", "product": "CNC(=[OH+])CP(=O)(O)O", "proton_affinity_ev": 9.404}
{"substituent": "dimethylamino", "molecule": "CNC(=O)CN(C)C", "product": "CNC(=[OH+])CN(C)C", "proton_affinity_ev": 9.466}
{"substituent": "oxiranyl", "molecule": "CNC(=O)CC1CO1", "product": "CNC(=[OH+])CC1CO1", "proton_affinity_ev": 9.489}
{"substituent": "trimethylsilyl", "molecule": "CNC(=O)C[Si](C)(C)C", "product": "CNC(=[OH+])C[Si](C)(C)C", "proton_affinity_ev": 9.595}